**Computed geometry and vibrations of CC(=O)c1c([C@H](C#N)NP(C)C)nnn1C, C9H14N5OP (gas phase, Å, at the energy minimum)**

30
C9H14N5OP
C -0.4336 -1.0845 3.0132
C 0.6109 -1.9468 2.3630
O 1.1770 -2.8362 2.9684
C 0.9366 -1.6886 0.9462
C 0.5036 -0.7605 0.0124
C -0.4976 0.3607 0.0970
C -1.8691 -0.2101 -0.0157
N -2.9437 -0.6313 -0.0989
N -0.2087 1.3615 -0.8992
P -1.1020 2.8210 -0.8722
C 0.0359 3.8430 -1.8693
C -2.4086 2.5524 -2.1318
N 1.1196 -1.0073 -1.1618
N 1.9196 -2.0325 -1.0100
N 1.8218 -2.4504 0.2463
C 2.6233 -3.5874 0.6678
H -1.3627 -1.0997 2.4432
H -0.6113 -1.4567 4.0169
H -0.0861 -0.0523 3.0694
H -0.4491 0.8342 1.0776
H 0.0358 0.9467 -1.7905
H 0.9418 4.0436 -1.3016
H -0.4496 4.7914 -2.0992
H 0.3009 3.3497 -2.8060
H -1.9895 2.2178 -3.0826
H -2.9456 3.4880 -2.2931
H -3.1199 1.8104 -1.7723
H 1.9780 -4.3823 1.0253
H 3.2943 -3.2924 1.4672
H 3.1781 -3.9015 -0.2095

Harmonic vibrations (cm^-1): 28, 36, 53, 64, 81, 89, 131, 156, 182, 195, 199, 207, 212, 228, 237, 252, 290, 292, 321, 332, 358, 407, 470, 538, 570, 584, 612, 646, 687, 699, 718, 725, 755, 830, 837, 848, 879, 926, 939, 972, 973, 1048, 1062, 1089, 1119, 1159, 1171, 1240, 1266, 1318, 1321, 1324, 1331, 1334, 1388, 1401, 1445, 1454, 1462, 1465, 1473, 1480, 1483, 1490, 1491, 1494, 1513, 1583, 1738, 2272, 3022, 3028, 3043, 3081, 3083, 3109, 3115, 3118, 3130, 3139, 3167, 3174, 3187, 3520
Zero-point energy: 615 kJ/mol
Entropy at 298.15 K (vibrations below 60 cm^-1 counted as 60): 570.4 J/(mol K)
Rotational constants (GHz): 0.877, 0.263, 0.235